Computed electron affinities of radicals (gas phase, 298.15 K, machine-learned potential, ±2 kJ/mol)

radical	anion	electron affinity (kJ/mol)
FC(F)C1C[N]SC1	FC(F)C1C[N-]SC1	102
C=CC[N]C=CC(C)C	C=CC[N-]C=CC(C)C	126
CC(=O)[C]1CCCCC1	CC(=O)[C-]1CCCCC1	143
[CH2]C(=O)C1CCCCC1	[CH2-]C(=O)C1CCCCC1	183
COc1cc([O])[nH]n1	COc1cc([O-])[nH]n1	217
COC1=N[N]C(O)=C1	COc1cc(O)[n-]n1	233
[CH2]C(=O)Oc1cnccc1SC	[CH2-]C(=O)Oc1cnccc1SC	234
FC1=C[N]C(c2ccccc2)=N1	Fc1c[n-]c(-c2ccccc2)n1	263
CC(C)COC(=O)[N]CN(C)C	CC(C)COC(=O)[N-]CN(C)C	269